## Computed effects of one substituent (isolated molecules, 298.15 K, from a machine-learned potential, ±1.8 kJ/mol)

### Bond dissociation enthalpy

substituent             molecule                            product                        bond dissociation enthalpy (kJ/mol)
allyl                   C#CCCCC=C                           C#C[CH2] + [CH2]CC=C           331.5
hydroxymethyl           C#CCCCO                             C#C[CH2] + [CH2]CO             332.0
methoxy                 C#CCCOC                             C#C[CH2] + [CH2]OC             317.2
phenyl                  C#CCCc1ccccc1                       C#C[CH2] + [CH2]c1ccccc1       278.7
chloromethyl            C#CCCCCl                            C#C[CH2] + [CH2]CCl            330.2
H                       ethylacetylene (C#CCC)              C#C[CH2] + [CH3]               330.1
hydroxy                 (2-hydroxyethyl)acetylene (C#CCCO)  C#C[CH2] + [CH2]O              321.0
fluoro                  C#CCCF                              C#C[CH2] + [CH2]F              337.6
4-methylphenyl          C#CCCc1ccc(C)cc1                    C#C[CH2] + [CH2]c1ccc(C)cc1    277.9
mercapto                C#CCCS                              C#C[CH2] + [CH2]S              304.1
chloro                  C#CCCCl                             C#C[CH2] + [CH2]Cl             323.2
formyl                  C#CCCC=O                            C#C[CH2] + [CH2]C=O            301.1
nitroamino              C#CCCN[N+](=O)[O-]                  C#C[CH2] + [CH2]N[N+](=O)[O-]  309.7
nitro                   C#CCC[N+](=O)[O-]                   C#C[CH2] + [CH2][N+](=O)[O-]   327.0
aminomethyl             C#CCCCN                             C#C[CH2] + [CH2]CN             331.2
acetamido               C#CCCNC(C)=O                        C#C[CH2] + [CH2]NC(C)=O        307.3
dimethoxyphosphoryloxy  C#CCCOP(=O)(OC)OC                   C#C[CH2] + [CH2]OP(=O)(OC)OC   332.6
silyl                   C#CCC[SiH3]                         C#C[CH2] + [CH2][SiH3]         314.4

substituent      molecule                                   product                                           bond dissociation enthalpy (kJ/mol)
dimethylamino    CN(C)C(NC(=O)c1ccccc1)[N+](=O)[O-]         CN(C)[CH][N+](=O)[O-] + [NH]C(=O)c1ccccc1         349.6
hydroxy          O=C(NC(O)[N+](=O)[O-])c1ccccc1             [NH]C(=O)c1ccccc1 + O=[N+]([O-])[CH]O             355.8
hydroxymethyl    O=C(NC(CO)[N+](=O)[O-])c1ccccc1            [NH]C(=O)c1ccccc1 + O=[N+]([O-])[CH]CO            399.6
nitro            O=C(NC([N+](=O)[O-])[N+](=O)[O-])c1ccccc1  [NH]C(=O)c1ccccc1 + O=[N+]([O-])[CH][N+](=O)[O-]  416.8
trifluoromethyl  O=C(NC([N+](=O)[O-])C(F)(F)F)c1ccccc1      [NH]C(=O)c1ccccc1 + O=[N+]([O-])[CH]C(F)(F)F      409.6
bromo            O=C(NC(Br)[N+](=O)[O-])c1ccccc1            [NH]C(=O)c1ccccc1 + O=[N+]([O-])[CH]Br            384.0
ethynyl          C#CC(NC(=O)c1ccccc1)[N+](=O)[O-]           C#C[CH][N+](=O)[O-] + [NH]C(=O)c1ccccc1           347.5
methoxy          COC(NC(=O)c1ccccc1)[N+](=O)[O-]            CO[CH][N+](=O)[O-] + [NH]C(=O)c1ccccc1            381.7
formyl           O=CC(NC(=O)c1ccccc1)[N+](=O)[O-]           O=C[CH][N+](=O)[O-] + [NH]C(=O)c1ccccc1           381.2
methylthio       CSC(NC(=O)c1ccccc1)[N+](=O)[O-]            CS[CH][N+](=O)[O-] + [NH]C(=O)c1ccccc1            349.9
acetyl           CC(=O)C(NC(=O)c1ccccc1)[N+](=O)[O-]        CC(=O)[CH][N+](=O)[O-] + [NH]C(=O)c1ccccc1        390.1
carbamoyl        NC(=O)C(NC(=O)c1ccccc1)[N+](=O)[O-]        NC(=O)[CH][N+](=O)[O-] + [NH]C(=O)c1ccccc1        395.0
H                O=C(NC[N+](=O)[O-])c1ccccc1                [NH]C(=O)c1ccccc1 + [CH2][N+](=O)[O-]             399.4
aminomethyl      NCC(NC(=O)c1ccccc1)[N+](=O)[O-]            NC[CH][N+](=O)[O-] + [NH]C(=O)c1ccccc1            400.9
tert-butyl       CC(C)(C)C(NC(=O)c1ccccc1)[N+](=O)[O-]      CC(C)(C)[CH][N+](=O)[O-] + [NH]C(=O)c1ccccc1      393.1
vinyl            C=CC(NC(=O)c1ccccc1)[N+](=O)[O-]           C=C[CH][N+](=O)[O-] + [NH]C(=O)c1ccccc1           335.5
cyclopropyl      O=C(NC(C1CC1)[N+](=O)[O-])c1ccccc1         [NH]C(=O)c1ccccc1 + O=[N+]([O-])[CH]C1CC1         378.1
methoxycarbonyl  COC(=O)C(NC(=O)c1ccccc1)[N+](=O)[O-]       COC(=O)[CH][N+](=O)[O-] + [NH]C(=O)c1ccccc1       398.4
acetoxy          CC(=O)OC(NC(=O)c1ccccc1)[N+](=O)[O-]       CC(=O)O[CH][N+](=O)[O-] + [NH]C(=O)c1ccccc1       402.3
cyano            N#CC(NC(=O)c1ccccc1)[N+](=O)[O-]           N#C[CH][N+](=O)[O-] + [NH]C(=O)c1ccccc1           367.6
ethyl            CCC(NC(=O)c1ccccc1)[N+](=O)[O-]            CC[CH][N+](=O)[O-] + [NH]C(=O)c1ccccc1            389.8
methyl           CC(NC(=O)c1ccccc1)[N+](=O)[O-]             C[CH][N+](=O)[O-] + [NH]C(=O)c1ccccc1             387.1
fluoro           O=C(NC(F)[N+](=O)[O-])c1ccccc1             [NH]C(=O)c1ccccc1 + O=[N+]([O-])[CH]F             407.4
mercapto         O=C(NC(S)[N+](=O)[O-])c1ccccc1             [NH]C(=O)c1ccccc1 + O=[N+]([O-])[CH]S             345.9
carboxy          O=C(NC(C(=O)O)[N+](=O)[O-])c1ccccc1        [NH]C(=O)c1ccccc1 + O=C(O)[CH][N+](=O)[O-]        388.4
isopropyl        CC(C)C(NC(=O)c1ccccc1)[N+](=O)[O-]         CC(C)[CH][N+](=O)[O-] + [NH]C(=O)c1ccccc1         391.6
amino            NC(NC(=O)c1ccccc1)[N+](=O)[O-]             N[CH][N+](=O)[O-] + [NH]C(=O)c1ccccc1             337.1
chloro           O=C(NC(Cl)[N+](=O)[O-])c1ccccc1            [NH]C(=O)c1ccccc1 + O=[N+]([O-])[CH]Cl            379.1
methylsulfonyl   CS(=O)(=O)C(NC(=O)c1ccccc1)[N+](=O)[O-]    CS(=O)(=O)[CH][N+](=O)[O-] + [NH]C(=O)c1ccccc1    411.3

### Deprotonation enthalpy

substituent      molecule                product                     deprotonation enthalpy (kJ/mol)
hydroxy          CCCC(=O)CO              CC[CH-]C(=O)CO              1497.6
ethyl            CCCC(=O)CCC             CC[CH-]C(=O)CCC             1529.3
acetamido        CCCC(=O)CNC(C)=O        CC[CH-]C(=O)CNC(C)=O        1483.2
dimethylamino    CCCC(=O)CN(C)C          CC[CH-]C(=O)CN(C)C          1521.5
methylsulfonyl   CCCC(=O)CS(C)(=O)=O     CC[CH-]C(=O)CS(C)(=O)=O     1461.5
methyl           CCCC(=O)CC              CC[CH-]C(=O)CC              1534.0
tert-butyl       CCCC(=O)CC(C)(C)C       CC[CH-]C(=O)CC(C)(C)C       1520.7
carbamoyl        CCCC(=O)CC(N)=O         CC[CH-]C(=O)CC(N)=O         1466.5
cyclopropyl      CCCC(=O)CC1CC1          CC[CH-]C(=O)CC1CC1          1527.0
trimethylsilyl   CCCC(=O)C[Si](C)(C)C    CC[CH-]C(=O)C[Si](C)(C)C    1523.9
methylthio       CCCC(=O)CSC             CC[CH-]C(=O)CSC             1512.5
acetoxy          CCCC(=O)COC(C)=O        CC[CH-]C(=O)COC(C)=O        1507.8
mercapto         CCCC(=O)CS              CC[CH-]C(=O)CS              1493.2
trifluoromethyl  CCCC(=O)CC(F)(F)F       CC[CH-]C(=O)CC(F)(F)F       1488.4
4-cyanophenyl    CCCC(=O)Cc1ccc(C#N)cc1  CC[CH-]C(=O)Cc1ccc(C#N)cc1  1476.9
bromo            CCCC(=O)CBr             CC[CH-]C(=O)CBr             1490.7
fluoro           CCCC(=O)CF              CC[CH-]C(=O)CF              1505.2
nitro            CCCC(=O)C[N+](=O)[O-]   CC[CH-]C(=O)C[N+](=O)[O-]   1464.4
vinyl            C=CCC(=O)CCC            C=CCC(=O)[CH-]CC            1519.2
benzyl           CCCC(=O)CCc1ccccc1      CC[CH-]C(=O)CCc1ccccc1      1511.8
chloro           CCCC(=O)CCl             CC[CH-]C(=O)CCl             1492.8
isopropyl        CCCC(=O)CC(C)C          CC[CH-]C(=O)CC(C)C          1525.1
aminomethyl      CCCC(=O)CCN             CC[CH-]C(=O)CCN             1518.2
formyl           CCCC(=O)CC=O            CC[CH-]C(=O)CC=O            1485.7
methoxycarbonyl  CCCC(=O)CC(=O)OC        CC[CH-]C(=O)CC(=O)OC        1505.2
hydroxymethyl    CCCC(=O)CCO             CC[CH-]C(=O)CCO             1487.8
amino            CCCC(=O)CN              CC[CH-]C(=O)CN              1523.1
H                CCCC(C)=O               CC[CH-]C(C)=O               1536.8
cyano            CCCC(=O)CC#N            CC[CH-]C(=O)CC#N            1472.0
methoxy          CCCC(=O)COC             CC[CH-]C(=O)COC             1518.9
ethynyl          C#CCC(=O)CCC            C#CCC(=O)[CH-]CC            1510.4
acetyl           CCCC(=O)CC(C)=O         CC[CH-]C(=O)CC(C)=O         1492.1
phenyl           CCCC(=O)Cc1ccccc1       CC[CH-]C(=O)Cc1ccccc1       1513.5